Reaction thermochemistry (calculated, gas phase, 298.15 K, ±3 kJ/mol)

reaction: type | heat of reaction (kJ/mol) | ΔG (kJ/mol)
C=CC=C=CCNC(C)=O + [H][H] ⇌ C=CC=CCCNC(C)=O: hydrogenation of the C=C bond | -172.8 | -133.9
C=CC=C=CCNC(C)=O + O ⇌ CC(=O)NCC=C=CCCO: addition of water to the C=C bond | -38.1 | 12.5
C=CC=C=CCNC(C)=O + [H][H] ⇌ CCC=C=CCNC(C)=O: hydrogenation of the C=C bond | -113.5 | -78.2
C=CC=C=CCNC(C)=O + Br ⇌ C=CCC(Br)=CCNC(C)=O: addition of hydrogen bromide to the C=C bond | -101.5 | -55.8